**Electron affinities of radicals, computed (isolated molecules, 298.15 K, ±0.5 kcal/mol)**

| radical | anion | electron affinity (kcal/mol) |
| --- | --- | --- |
| [CH2]C(=O)c1ncccc1C(N)=O | [CH2-]C(=O)c1ncccc1C(N)=O | 62.2 |
| CC(=O)c1ncccc1C([NH])=O | CC(=O)c1ncccc1C([NH-])=O | 78.5 |
| [NH]c1ccc(C2=CCCC2)cc1 | [NH-]c1ccc(C2=CCCC2)cc1 | 40.5 |